Conformers of C=C/C=C/c1cccc(-c2cccs2)c1 (calculated, gas phase, atoms numbered as in the SMILES, hydrogens last, ±0.4 kJ/mol):

conformer	shape	relative energy (kJ/mol)
1	C1-C2-C3-C4 -179°; C3-C4-C5-C6 -170°; C8-C9-C10-C11 -26°	0.00
2	C1-C2-C3-C4 -179°; C3-C4-C5-C6 -176°; C8-C9-C10-C11 -152°	0.31
3	C1-C2-C3-C4 179°; C3-C4-C5-C6 -10°; C8-C9-C10-C11 -27°	0.36
4	C1-C2-C3-C4 -180°; C3-C4-C5-C6 179°; C8-C9-C10-C11 1°	1.24
5	C1-C2-C3-C4 179°; C3-C4-C5-C6 -180°; C8-C9-C10-C11 -179°	1.85